**Reaction enthalpies from bond strengths (computed, gas phase, 298.15 K, bond dissociation enthalpies in kcal/mol, ±0.6 kcal/mol)**

CC(=Cc1ccncc1)C(F)F + F -> CC(=Cc1ccncc1)C(F)(F)F + [H][H]: ΔH 6.7 kcal/mol
  broken: C-H in CC(=Cc1ccncc1)C(F)F 87.9, F-H in F 136.3
  formed: C-F in CC(=Cc1ccncc1)C(F)(F)F 113.4, H-H in [H][H] 104.1